Computed dissociation curves (gas phase, molecules kept rigid in the shapes that they have in contact, zero with the same shapes far apart, ±0.1 kcal/mol):

C#CCC[SiH2]Br and formamide, NC=O, Si···O

distance (Å),interaction energy (kcal/mol)
2.35,-5.6
2.55,-8.4
2.75,-9.1
2.95,-8.6
3.15,-7.7
3.45,-6.1
3.75,-4.6
4.25,-2.8
4.75,-1.8
5.75,-0.8
6.75,-0.4
8.75,-0.1

C/C=C/C[SiH3] and acetaldehyde, CC=O, Si···C

distance (Å),interaction energy (kcal/mol)
3.87,-2.7
4.07,-3.3
4.27,-3.5
4.47,-3.4
4.67,-3.2
4.97,-2.8
5.27,-2.3
5.77,-1.6
6.27,-1.1
7.27,-0.5
8.27,-0.2
10.27,-0.1

C1O[C@@H]1[C@@H]1CO1 and methylamine, CN, C···N

distance (Å),interaction energy (kcal/mol)
2.90,-3.7
3.10,-5.0
3.30,-5.3
3.50,-5.1
3.70,-4.6
4.00,-3.7
4.30,-2.9
4.80,-1.8
5.30,-1.2
6.30,-0.5
7.30,-0.2
9.30,-0.1

CCC(C)(C)Cl and hydrogen fluoride, F, Cl···H

distance (Å),interaction energy (kcal/mol)
1.78,-1.8
1.98,-5.4
2.18,-6.1
2.38,-5.7
2.58,-5.0
2.88,-3.7
3.18,-2.7
3.68,-1.6
4.18,-0.9
5.18,-0.4
6.18,-0.2
8.18,-0.1

Br[C@@H]1CS1 and water, O, S···H

distance (Å),interaction energy (kcal/mol)
2.10,-2.0
2.30,-4.8
2.50,-5.4
2.70,-5.1
2.90,-4.4
3.20,-3.3
3.50,-2.4
4.00,-1.4
4.50,-0.8
5.50,-0.3
6.50,-0.2
8.50,-0.1

ClC(Cl)[C@@H]1CO1 and methylamine, CN, C···N

distance (Å),interaction energy (kcal/mol)
2.81,-1.7
3.01,-4.2
3.21,-4.7
3.41,-4.5
3.61,-3.9
3.91,-3.0
4.21,-2.2
4.71,-1.4
5.21,-0.9
6.21,-0.4
7.21,-0.2
9.21,-0.1